## Computed conformers (gas phase, atoms numbered as in the SMILES, hydrogens last, from a machine-learned potential, ±0.1 kcal/mol)

### O=S(=O)(N[C@H]1C[C@H]2CCOC[C@H]2COCO1)c1c[nH]nn1

conformer,shape,relative energy (kcal/mol)
1,O1-S2-N4-C5 48°; S2-N4-C5-C6 123°; O1-S2-C17-C18 23°; C6 on C7 axial; C13 on C12 equatorial,0.00
2,O1-S2-N4-C5 49°; S2-N4-C5-C6 119°; O1-S2-C17-C18 19°; C6 on C7 axial; C13 on C12 equatorial,0.00
3,O1-S2-N4-C5 169°; S2-N4-C5-C6 147°; O1-S2-C17-C18 -8°; C6 on C7 equatorial; C13 on C12 axial,0.39
4,O1-S2-N4-C5 176°; S2-N4-C5-C6 -8°; O1-S2-C17-C18 -130°; C6 on C7 equatorial; C13 on C12 axial,0.47
5,O1-S2-N4-C5 65°; S2-N4-C5-C6 -47°; O1-S2-C17-C18 142°; C6 on C7 axial; C13 on C12 equatorial,0.87

### C[S@](=O)[C@H]1COC(=O)[C@H]1S

conformer,shape,relative energy (kcal/mol)
1,C1-S2-C4-C5 174°; C7-C9-S10-H18 -55°,0.00
2,C1-S2-C4-C5 155°; C7-C9-S10-H18 -19°,0.53
3,C1-S2-C4-C5 177°; C7-C9-S10-H18 64°,1.59
4,C1-S2-C4-C5 76°; C7-C9-S10-H18 79°,1.59
5,C1-S2-C4-C5 153°; C7-C9-S10-H18 -164°,2.26

### C[S@](=O)[C@H]1COC(=O)[C@@H]1S

conformer,shape,relative energy (kcal/mol)
1,C1-S2-C4-C5 62°; C7-C9-S10-H18 33°,0.00
2,C1-S2-C4-C5 166°; C7-C9-S10-H18 51°,0.12
3,C1-S2-C4-C5 -58°; C7-C9-S10-H18 52°,0.16
4,C1-S2-C4-C5 169°; C7-C9-S10-H18 33°,0.27
5,C1-S2-C4-C5 -59°; C7-C9-S10-H18 179°,1.45

### CC(=O)N[C@H]1N[C@H]1Oc1ccccc1

conformer,shape,relative energy (kcal/mol)
1,C1-C2-N4-C5 174°; C2-N4-C5-N6 -179°; N6-C7-O8-C9 150°; C7-O8-C9-C10 -9°,0.00
2,C1-C2-N4-C5 -173°; C2-N4-C5-N6 108°; N6-C7-O8-C9 -85°; C7-O8-C9-C10 -169°,0.34
3,C1-C2-N4-C5 -178°; C2-N4-C5-N6 112°; N6-C7-O8-C9 -84°; C7-O8-C9-C10 9°,0.34
4,C1-C2-N4-C5 -173°; C2-N4-C5-N6 104°; N6-C7-O8-C9 -84°; C7-O8-C9-C10 10°,0.46
5,C1-C2-N4-C5 174°; C2-N4-C5-N6 113°; N6-C7-O8-C9 -85°; C7-O8-C9-C10 -168°,1.40

### C#CCC1=C[C@H]1NC(C)=O

conformer,shape,relative energy (kcal/mol)
1,C2-C3-C4-C5 -1°; C5-C6-N7-C8 111°; C6-N7-C8-C9 179°,0.00
2,C2-C3-C4-C5 1°; C5-C6-N7-C8 113°; C6-N7-C8-C9 176°,0.03
3,C2-C3-C4-C5 -123°; C5-C6-N7-C8 -102°; C6-N7-C8-C9 -176°,1.70
4,C2-C3-C4-C5 125°; C5-C6-N7-C8 -157°; C6-N7-C8-C9 178°,2.72
5,C2-C3-C4-C5 4°; C5-C6-N7-C8 154°; C6-N7-C8-C9 2°,3.01

### CCC(C)(C)[C@](F)(CC)c1cc(N)cnc1[C@@H](C)F

conformer,shape,relative energy (kcal/mol)
1,C1-C2-C3-C4 60°; C2-C3-C6-F7 -179°; C3-C6-C8-C9 -179°; C3-C6-C10-C11 -94°; C11-C12-N13-H37 -26°,0.00
2,C1-C2-C3-C4 72°; C2-C3-C6-F7 62°; C3-C6-C8-C9 179°; C3-C6-C10-C11 83°; C11-C12-N13-H37 158°,0.02
3,C1-C2-C3-C4 -34°; C2-C3-C6-F7 61°; C3-C6-C8-C9 179°; C3-C6-C10-C11 82°; C11-C12-N13-H37 158°,1.63
4,C1-C2-C3-C4 51°; C2-C3-C6-F7 65°; C3-C6-C8-C9 96°; C3-C6-C10-C11 -93°; C11-C12-N13-H37 157°,2.90